Computed vibrations of CO[C@]1(O)C[C@@H]2CCCCCC[C@H]2[C@H]1B(O)O, C12H23BO4 (isolated molecules, harmonic)

Frequencies (harmonic, cm-1): 59, 61, 74, 82, 101, 124, 161, 193, 201, 208, 248, 256, 278, 298, 309, 317, 322, 332, 376, 396, 424, 472, 494, 499, 524, 556, 602, 623, 658, 708, 726, 732, 760, 790, 814, 845, 853, 869, 912, 951, 976, 980, 998, 1007, 1031, 1047, 1049, 1074, 1089, 1102, 1124, 1129, 1132, 1138, 1143, 1156, 1180, 1181, 1198, 1217, 1228, 1234, 1270, 1275, 1290, 1300, 1310, 1322, 1327, 1344, 1359, 1367, 1383, 1385, 1393, 1396, 1404, 1408, 1413, 1416, 1444, 1476, 1484, 1488, 1491, 1493, 1497, 1508, 1508, 1518, 1520, 3003, 3011, 3014, 3015, 3023, 3031, 3032, 3036, 3038, 3044, 3052, 3057, 3064, 3066, 3069, 3074, 3078, 3083, 3095, 3147, 3774, 3836, 3848
Zero-point energy: 932.5 kJ/mol
Entropy at 298.15 K (vibrations below 60 cm^-1 counted as 60): 546.2 J/(mol K)
Rotational constants (GHz): 0.683, 0.347, 0.272